**Heats of reaction, computed (isolated molecules, 298.15 K, from a machine-learned potential, ±0.5 kcal/mol)**

reaction: ΔH (kcal/mol); Gibbs energy of reaction (kcal/mol)
- carbamoylcyclopropane, NC(=O)C1CC1 + water, O ⇌ ammonia, N + carboxycyclopropane, O=C(O)C1CC1: 0.7; 1.3
- carbamoylcyclopropane, NC(=O)C1CC1 + hydrogen, [H][H] ⇌ CC(C)C(N)=O: -35.0; -27.3
- carbamoylcyclopropane, NC(=O)C1CC1 + methane, C ⇌ methylcyclopropane, CC1CC1 + formamide, NC=O: 11.0; 9.2
- carbamoylcyclopropane, NC(=O)C1CC1 + hydrogen, [H][H] ⇌ CCCC(N)=O: -34.1; -26.7